## Bond dissociation enthalpy by substituent (computed, isolated molecules, 298.15 K, from a machine-learned potential, ±0.5 kcal/mol)

| substituent | molecule | product | bond dissociation enthalpy (kcal/mol) |
| --- | --- | --- | --- |
| H | CCC(C)OC(C)=O | [CH2]C(CC)OC(C)=O + [H] | 102.9 |
| allyl | C=CCCC(=O)OC(C)CC | [CH2]C(CC)OC(=O)CCC=C + [H] | 102.9 |
| isopropyl | CCC(C)OC(=O)CC(C)C | [CH2]C(CC)OC(=O)CC(C)C + [H] | 102.9 |
| chloro | CCC(C)OC(=O)CCl | [CH2]C(CC)OC(=O)CCl + [H] | 102.9 |
| acetamido | CCC(C)OC(=O)CNC(C)=O | [CH2]C(CC)OC(=O)CNC(C)=O + [H] | 102.9 |
| cyclobutyl | CCC(C)OC(=O)CC1CCC1 | [CH2]C(CC)OC(=O)CC1CCC1 + [H] | 102.9 |